## Enthalpies of isomers (computed, isolated molecules, 298.15 K)

### C10H13NO2S (±0.01 eV)

isomer: enthalpy above the lowest of these (eV)
Cc1ccc(C[C@H](N=O)[S@@](C)=O)cc1: 0.028
Cc1ccc(C[C@H](N=O)[S@](C)=O)cc1: 0.000

### C7H14NO2P (±0.02 eV)

CP(C)COC(=N)C[C@H]1CO1: 3.033
COC[C@H]1C(=O)N[C@@H]1P(C)C: 2.293
CP(C)CNC(=O)C[C@H]1CO1: 2.215
CO[C@](O)(CC#N)CP(C)C: 1.757
CC(=O)NCC(=O)CP(C)C: 0.865
CC(=O)NC/C=C\P(C)(C)=O: 0.000